**Conformers, calculated (isolated molecules, atoms numbered as in the SMILES, hydrogens last, ±0.4 kJ/mol)**

Fc1cccc(COC(F)(F)F)c1:

| conformer | shape | energy above the lowest (kJ/mol) |
| --- | --- | --- |
| 1 | C5-C6-C7-O8 87°; C6-C7-O8-C9 -180°; C7-O8-C9-F10 60° | 0.00 |
| 2 | C5-C6-C7-O8 40°; C6-C7-O8-C9 179°; C7-O8-C9-F10 59° | 0.46 |
| 3 | C5-C6-C7-O8 134°; C6-C7-O8-C9 -90°; C7-O8-C9-F10 -65° | 1.62 |

CN(C)[C@@H]1CCC[C@@H]1CN:

| conformer | shape | energy above the lowest (kJ/mol) |
| --- | --- | --- |
| 1 | C1-N2-C4-C5 -53°; C7-C8-C9-N10 175°; C8-C9-N10-H27 69°; hydrogen bond N10-H···N2 2.29 Å | 0.00 |
| 2 | C1-N2-C4-C5 -58°; C7-C8-C9-N10 72°; C8-C9-N10-H27 175° | 3.62 |
| 3 | C1-N2-C4-C5 -51°; C7-C8-C9-N10 175°; C8-C9-N10-H27 -62° | 4.12 |
| 4 | C1-N2-C4-C5 -179°; C7-C8-C9-N10 70°; C8-C9-N10-H27 59° | 4.39 |
| 5 | C1-N2-C4-C5 -54°; C7-C8-C9-N10 -62°; C8-C9-N10-H27 -64° | 9.24 |